# Bonds broken and formed, computed (gas phase, 298.15 K, bond dissociation enthalpies in kJ/mol, from a machine-learned potential, ±2 kJ/mol)

CC(=O)CNC(=O)NCc1ccccc1 + methane, C → 2-butanone, CCC(C)=O + NC(=O)NCc1ccccc1
Broken: C-N in CC(=O)CNC(=O)NCc1ccccc1 362.3, C-H in methane, C 438.0
Formed: C-C in 2-butanone, CCC(C)=O 353.8, N-H in NC(=O)NCc1ccccc1 450.1
ΔH = 800.3 - 803.9 = -3.6 kJ/mol

NCc1csc(Br)n1 + hydrogen, [H][H] → hydrogen bromide, Br + NCc1cscn1
Broken: Br-C in NCc1csc(Br)n1 328.0, H-H in hydrogen, [H][H] 435.4
Formed: Br-H in hydrogen bromide, Br 364.7, C-H in NCc1cscn1 466.0
ΔH = 763.4 - 830.7 = -67.3 kJ/mol